## Conformers (computed, gas phase, atoms numbered as in the SMILES, hydrogens last, ±0.004 eV)

### NC(=O)n1cnc(S[C@@H](S)c2nn[nH]n2)c1OCc1cccnc1

conformer: shape | relative energy (eV)
- 1: H25-N1-C2-O3 173°; N1-C2-N4-C5 165°; N6-C7-S8-C9 43°; C7-S8-C9-S10 -71°; S8-C9-S10-H29 60° | 0.000
- 2: H25-N1-C2-O3 178°; N1-C2-N4-C5 -177°; N6-C7-S8-C9 87°; C7-S8-C9-S10 -74°; S8-C9-S10-H29 52° | 0.042
- 3: H25-N1-C2-O3 6°; N1-C2-N4-C5 175°; N6-C7-S8-C9 53°; C7-S8-C9-S10 56°; S8-C9-S10-H29 -79° | 0.107
- 4: H25-N1-C2-O3 177°; N1-C2-N4-C5 177°; N6-C7-S8-C9 82°; C7-S8-C9-S10 -175°; S8-C9-S10-H29 75° | 0.125
- 5: H25-N1-C2-O3 4°; N1-C2-N4-C5 -180°; N6-C7-S8-C9 59°; C7-S8-C9-S10 74°; S8-C9-S10-H29 -170° | 0.164

### NC(=O)n1cnc2ncc(/C=N/c3cccnn3)cc21

- 1: H21-N1-C2-O3 155°; N1-C2-N4-C5 164°; C9-C10-C11-N12 -180°; C11-N12-C13-C14 153° | 0.000
- 2: H21-N1-C2-O3 -152°; N1-C2-N4-C5 12°; C9-C10-C11-N12 -179°; C11-N12-C13-C14 -152° | 0.025
- 3: H21-N1-C2-O3 -152°; N1-C2-N4-C5 13°; C9-C10-C11-N12 0°; C11-N12-C13-C14 -150° | 0.034
- 4: H21-N1-C2-O3 10°; N1-C2-N4-C5 162°; C9-C10-C11-N12 -2°; C11-N12-C13-C14 -152° | 0.048

### NC(=O)n1cnc2ncc(/C=N\c3cccnn3)cc21

- 1: H21-N1-C2-O3 -157°; N1-C2-N4-C5 -163°; C9-C10-C11-N12 130°; C11-N12-C13-C14 -114° | 0.000
- 2: H21-N1-C2-O3 -153°; N1-C2-N4-C5 -159°; C9-C10-C11-N12 171°; C11-N12-C13-C14 123° | 0.026

### NC(=O)n1cnnc1Br

- 1: H10-N1-C2-O3 179°; N1-C2-N4-C5 -179° | 0.000
- 2: H10-N1-C2-O3 155°; N1-C2-N4-C5 -30° | 0.127

### NC(=O)n1cnnc1CO

- 1: H11-N1-C2-O3 -161°; N1-C2-N4-C5 -165°; N7-C8-C9-O10 115°; C8-C9-O10-H16 -64°; hydrogen bond N1-H···O10 1.90 Å | 0.000
- 2: H11-N1-C2-O3 159°; N1-C2-N4-C5 -10°; N7-C8-C9-O10 122°; C8-C9-O10-H16 78°; hydrogen bond O10-H···O3 2.03 Å | 0.143
- 3: H11-N1-C2-O3 -156°; N1-C2-N4-C5 13°; N7-C8-C9-O10 -5°; C8-C9-O10-H16 6°; hydrogen bond O10-H···N7 2.09 Å | 0.182
- 4: H11-N1-C2-O3 159°; N1-C2-N4-C5 172°; N7-C8-C9-O10 4°; C8-C9-O10-H16 -5°; hydrogen bond O10-H···N7 2.05 Å | 0.219
- 5: H11-N1-C2-O3 -155°; N1-C2-N4-C5 28°; N7-C8-C9-O10 -104°; C8-C9-O10-H16 67° | 0.231

### NC(=O)n1nc(S(=O)(=O)[C@@H](N)C(=O)O)c(C(=O)O)c1OC(F)(F)F

- 1: H25-N1-C2-O3 -179°; N1-C2-N4-N5 -4°; N5-C6-S7-O8 5°; C6-S7-C10-N11 -173°; S7-C10-N11-H28 40°; hydrogen bond O14-H···N11 1.96 Å | 0.000
- 2: H25-N1-C2-O3 -175°; N1-C2-N4-N5 -3°; N5-C6-S7-O8 -130°; C6-S7-C10-N11 170°; S7-C10-N11-H28 -52° | 0.039
- 3: H25-N1-C2-O3 3°; N1-C2-N4-N5 0°; N5-C6-S7-O8 156°; C6-S7-C10-N11 172°; S7-C10-N11-H28 76° | 0.120
- 4: H25-N1-C2-O3 179°; N1-C2-N4-N5 4°; N5-C6-S7-O8 -8°; C6-S7-C10-N11 -116°; S7-C10-N11-H28 -70°; hydrogen bond N11-H···O17 2.12 Å; hydrogen bond O14-H···N11 1.97 Å | 0.129